Computed heats of reaction (isolated molecules, 298.15 K, machine-learned potential, ±0.8 kcal/mol)

reaction	reaction enthalpy (kcal/mol)
CS(=O)(=O)c1cccc(S(=O)(=O)NCC(N)=O)c1 + ClCl -> NC(=O)CNS(=O)(=O)c1cccc(S(=O)(=O)CCl)c1 + Cl	-20.5
CS(=O)(=O)c1cccc(S(=O)(=O)NCC(N)=O)c1 + ClCl -> CS(=O)(=O)c1cccc(S(=O)(=O)NCC(N)=O)c1Cl + Cl	-20.1
CS(=O)(=O)c1cccc(S(=O)(=O)NCC(N)=O)c1 + ClCl -> CS(=O)(=O)c1cccc(S(=O)(=O)NC(Cl)C(N)=O)c1 + Cl	-25.4
CS(=O)(=O)c1cccc(S(=O)(=O)NCC(N)=O)c1 + ClCl -> CS(=O)(=O)c1cc(Cl)cc(S(=O)(=O)NCC(N)=O)c1 + Cl	-24.0
CC(=O)NCNC(=O)OCCl + O -> CC(=O)NCNC(=O)OCO + Cl	-2.5
CC(=O)NCNC(=O)OCCl + ClCl -> CC(=O)NCNC(=O)OC(Cl)Cl + Cl	-25.0
CC(=O)NCNC(=O)OCCl + ClCl -> O=C(CCl)NCNC(=O)OCCl + Cl	-23.9
O=C(O)CCc1cccc(CCO)c1 + ClCl -> O=C(O)C(Cl)Cc1cccc(CCO)c1 + Cl	-26.1
O=C(O)CCc1cccc(CCO)c1 + C -> CCc1cccc(CCC(=O)O)c1 + CO	6.6
O=C(O)CCc1cccc(CCO)c1 + ClCl -> O=C(O)CCc1cccc(CCO)c1Cl + Cl	-29.0
O=C(O)CCc1cccc(CCO)c1 + O[N+](=O)[O-] -> O=C(O)CCc1cc(CCO)cc([N+](=O)[O-])c1 + O	-33.1
CC(C)(C)c1ccc(C(F)(F)F)[nH]1 + O[N+](=O)[O-] -> CC(C)(C)c1[nH]c(C(F)(F)F)cc1[N+](=O)[O-] + O	-27.9
CC(C)(C)c1ccc(C(F)(F)F)[nH]1 + C -> CC(C)C + Cc1ccc(C(F)(F)F)[nH]1	4.4
CC(C)(C)c1ccc(C(F)(F)F)[nH]1 + ClCl -> CC(C)(CCl)c1ccc(C(F)(F)F)[nH]1 + Cl	-29.4
CC(C)(C)c1ccc(C(F)(F)F)[nH]1 + ClCl -> CC(C)(C)c1[nH]c(C(F)(F)F)cc1Cl + Cl	-26.5
Nc1ccc(C#[N+][O-])cc1 + C -> C#[N+][O-] + Cc1ccc(N)cc1	9.5
Nc1ccc(C#[N+][O-])cc1 + ClCl -> Nc1ccc(C#[N+][O-])c(Cl)c1 + Cl	-28.2
Nc1ccc(C#[N+][O-])cc1 + O[N+](=O)[O-] -> Nc1ccc(C#[N+][O-])c([N+](=O)[O-])c1 + O	-25.5
Nc1ccc(C#[N+][O-])cc1 + ClCl -> Nc1ccc(C#[N+][O-])cc1Cl + Cl	-29.5
CCc1cc(C)cc(OC(C)=O)c1 + ClCl -> CCc1cc(C)cc(OC(=O)CCl)c1 + Cl	-22.9
CCc1cc(C)cc(OC(C)=O)c1 + ClCl -> CCc1cc(CCl)cc(OC(C)=O)c1 + Cl	-27.1
CCc1cc(C)cc(OC(C)=O)c1 + C -> CC + CC(=O)Oc1cc(C)cc(C)c1	2.7
CCc1cc(C)cc(OC(C)=O)c1 + ClCl -> CCc1cc(C)cc(OC(C)=O)c1Cl + Cl	-29.0
[SiH3]c1ccccc1 + O[N+](=O)[O-] -> O=[N+]([O-])c1ccccc1[SiH3] + O	-32.7
[SiH3]c1ccccc1 + O[N+](=O)[O-] -> O=[N+]([O-])c1ccc([SiH3])cc1 + O	-30.1
[SiH3]c1ccccc1 + ClCl -> [SiH3]c1cccc(Cl)c1 + Cl	-29.4
[SiH3]c1ccccc1 + ClCl -> [SiH3]c1ccccc1Cl + Cl	-30.8
OCC=CC1CC1CCl -> C=C1CC1C=CCO + Cl	25.8
OCC=CC1CC1CCl + Cl -> OCCC(Cl)C1CC1CCl	-17.0
OCC=CC1CC1CCl + C -> CC=CC1CC1CCl + CO	5.4
OCC=CC1CC1CCl + BrBr -> OCC(Br)C(Br)C1CC1CCl	-30.2